# Computed conformers of COC(=O)[C@@H]1C[C@@H](F)[C@@H]2CCS[C@H](Cc3ccccc3)[C@H]21 (isolated molecules, atoms numbered as in the SMILES, hydrogens last, machine-learned potential, ±0.004 eV)

{"conformer": "1", "shape": "C1-O2-C3-O4 1°; O2-C3-C5-C6 -111°; S12-C13-C14-C15 59°; C13-C14-C15-C16 -102°; C7 on C9 equatorial; C14 on C13 equatorial; C5 on C21 equatorial", "delta_e_ev": 0.000}
{"conformer": "2", "shape": "C1-O2-C3-O4 0°; O2-C3-C5-C6 56°; S12-C13-C14-C15 62°; C13-C14-C15-C16 -100°; C7 on C9 equatorial; C14 on C13 equatorial; C5 on C21 equatorial", "delta_e_ev": 0.036}
{"conformer": "3", "shape": "C1-O2-C3-O4 -3°; O2-C3-C5-C6 56°; S12-C13-C14-C15 -75°; C13-C14-C15-C16 29°; C7 on C9 equatorial; C14 on C13 equatorial; C5 on C21 equatorial", "delta_e_ev": 0.045}
{"conformer": "4", "shape": "C1-O2-C3-O4 0°; O2-C3-C5-C6 177°; S12-C13-C14-C15 157°; C13-C14-C15-C16 131°; C7 on C9 equatorial; C14 on C13 equatorial; C5 on C21 equatorial", "delta_e_ev": 0.119}